**Bonds broken and formed (computed, isolated molecules, 298.15 K, bond dissociation enthalpies in kJ/mol, machine-learned potential, ±2 kJ/mol)**

CS(=O)(=O)C1C=COC1 + C (methane) → CS(C)(=O)=O (dimethyl sulfone) + C1=COCC1: ΔH 24.2 kJ/mol
  broken: S-C in CS(=O)(=O)C1C=COC1 232.9, C-H in C (methane) 438.0
  formed: S-C in CS(C)(=O)=O (dimethyl sulfone) 302.3, C-H in C1=COCC1 344.4